Calculated binding of pairs of molecules (gas phase, best geometry found, against the relaxed molecules far apart, ±0.004 eV)

pair                                 interaction energy (eV)  closest contact
C[S@@](=O)C1C=C1 with ethanol (CCO)  -0.438                   O···H 1.87 Å